Relaxed molecules, calculated positions (Å). Atoms in the order of the SMILES, hydrogens last

**C=CC[C@H]1C=C1Br**

atom	x (Å)	y (Å)	z (Å)
C1	2.537	-0.264	-0.081
C2	1.286	-0.508	0.306
C3	0.090	-0.419	-0.591
C4	-0.862	0.667	-0.130
C5	-2.368	0.565	-0.369
C6	-1.951	0.378	0.840
Br7	-2.346	-0.020	2.598
H8	3.364	-0.322	0.610
H9	2.762	0.000	-1.107
H10	1.090	-0.763	1.343
H11	0.416	-0.218	-1.614
H12	-0.450	-1.370	-0.594
H13	-0.417	1.660	-0.115
H14	-3.154	0.617	-1.097

**CC(C)(C)C(=O)C(=O)F**

atom	x (Å)	y (Å)	z (Å)
C1	0.949	0.010	-1.533
C2	0.109	-0.113	-0.268
C3	0.612	-1.293	0.574
C4	-1.364	-0.317	-0.642
C5	0.257	1.173	0.524
O6	0.931	2.111	0.185
C7	-0.509	1.292	1.861
O8	-1.214	0.483	2.362
F9	-0.287	2.470	2.437
H10	0.856	-0.907	-2.114
H11	2.000	0.167	-1.295
H12	0.619	0.847	-2.146
H13	1.651	-1.146	0.869
H14	0.007	-1.442	1.465
H15	0.561	-2.197	-0.032
H16	-1.990	-0.453	0.236
H17	-1.741	0.526	-1.219
H18	-1.444	-1.209	-1.263

**C#CC[C@H](CO)C(C)=O**

atom	x (Å)	y (Å)	z (Å)
C1	-0.260	-1.446	-2.765
C2	0.338	-0.750	-1.982
C3	1.026	0.098	-1.013
C4	0.089	0.640	0.078
C5	0.838	1.613	0.991
O6	2.013	1.061	1.537
C7	-0.480	-0.510	0.895
C8	-1.901	-0.914	0.640
O9	0.211	-1.069	1.727
H10	-0.767	-2.065	-3.463
H11	1.834	-0.459	-0.539
H12	1.483	0.943	-1.531
H13	-0.734	1.176	-0.401
H14	1.142	2.484	0.410
H15	0.161	1.960	1.779
H16	1.755	0.224	1.942
H17	-2.021	-1.147	-0.418
H18	-2.166	-1.768	1.254
H19	-2.559	-0.072	0.861

**OCCBF**

atom	x (Å)	y (Å)	z (Å)
O1	1.312	0.107	-1.264
C2	-0.096	0.192	-1.099
C3	-0.568	-0.524	0.158
B4	0.002	0.023	1.499
F5	0.801	1.086	1.487
H6	1.717	0.672	-0.604
H7	-0.523	-0.268	-1.986
H8	-0.417	1.237	-1.082
H9	-0.328	-1.590	0.094
H10	-1.663	-0.491	0.228
H11	-0.237	-0.445	2.570

**O=P(O)(O)O[C@H](CO)Oc1ccccc1**

atom	x (Å)	y (Å)	z (Å)
O1	-2.988	-1.067	-2.324
P2	-2.533	-0.510	-1.051
O3	-2.451	1.069	-1.020
O4	-3.435	-0.895	0.177
O5	-1.119	-0.928	-0.539
C6	0.126	-0.511	-1.149
C7	0.385	-1.286	-2.426
O8	-0.427	-0.841	-3.482
O9	1.131	-0.812	-0.258
C10	1.308	0.007	0.836
C11	0.452	1.044	1.185
C12	0.753	1.816	2.306
C13	1.879	1.553	3.073
C14	2.719	0.502	2.715
C15	2.437	-0.271	1.600
H16	-2.969	1.465	-1.725
H17	-4.084	-1.559	-0.068
H18	0.059	0.560	-1.351
H19	1.419	-1.105	-2.710
H20	0.262	-2.353	-2.216
H21	-1.341	-1.110	-3.319
H22	-0.441	1.257	0.618
H23	0.087	2.622	2.579
H24	2.099	2.157	3.941
H25	3.598	0.284	3.303
H26	3.077	-1.089	1.303

**CC#C[C@H]1CC[C@H](C#CC)C1=O**

atom	x (Å)	y (Å)	z (Å)
C1	3.997	2.951	-0.758
C2	2.827	2.229	-0.269
C3	1.868	1.621	0.136
C4	0.694	0.898	0.596
C5	-0.635	1.659	0.536
C6	-1.684	0.548	0.553
C7	-1.106	-0.504	-0.400
C8	-1.621	-1.855	-0.251
C9	-2.045	-2.973	-0.096
C10	-2.546	-4.332	0.076
C11	0.415	-0.394	-0.193
O12	1.237	-1.175	-0.580
H13	4.802	2.917	-0.027
H14	3.754	3.995	-0.950
H15	4.359	2.509	-1.685
H16	0.855	0.559	1.627
H17	-0.688	2.216	-0.402
H18	-0.742	2.367	1.354
H19	-2.672	0.883	0.248
H20	-1.767	0.119	1.553
H21	-1.266	-0.164	-1.430
H22	-3.212	-4.603	-0.742
H23	-1.723	-5.044	0.095
H24	-3.099	-4.425	1.009

**CC(C)CC(=O)C[C@H]1CO1**

atom	x (Å)	y (Å)	z (Å)
C1	2.722	0.312	-1.450
C2	1.887	-0.393	-0.388
C3	1.363	-1.724	-0.912
C4	0.739	0.503	0.052
C5	0.007	0.039	1.287
O6	0.414	-0.847	2.008
C7	-1.314	0.728	1.579
C8	-2.420	0.020	0.843
C9	-3.557	0.748	0.286
O10	-2.503	0.282	-0.563
H11	2.117	0.533	-2.331
H12	3.556	-0.313	-1.767
H13	3.128	1.252	-1.077
H14	2.514	-0.588	0.484
H15	0.720	-1.561	-1.781
H16	0.788	-2.250	-0.151
H17	2.185	-2.370	-1.221
H18	0.004	0.627	-0.749
H19	1.099	1.514	0.279
H20	-1.498	0.674	2.652
H21	-1.286	1.769	1.259
H22	-2.557	-1.025	1.099
H23	-3.600	1.823	0.409
H24	-4.505	0.244	0.152

**NC(=O)[C@H]1C(=O)NC(=O)[C@@H]1C(N)=O**

atom	x (Å)	y (Å)	z (Å)
N1	-2.137	-0.946	2.048
C2	-0.976	-1.132	1.384
O3	-0.200	-2.041	1.601
C4	-0.725	-0.116	0.264
C5	-0.815	1.314	0.765
O6	-1.746	1.841	1.325
N7	0.388	1.930	0.476
C8	1.305	1.118	-0.165
O9	2.409	1.459	-0.510
C10	0.654	-0.240	-0.353
C11	0.616	-0.663	-1.826
N12	1.817	-0.628	-2.440
O13	-0.414	-1.031	-2.352
H14	-2.608	-0.059	1.975
H15	-2.308	-1.529	2.847
H16	-1.494	-0.266	-0.497
H17	0.582	2.890	0.716
H18	1.243	-0.985	0.189
H19	2.571	-0.106	-2.022
H20	1.835	-0.811	-3.428